Computed electron affinities of radicals (isolated molecules, 298.15 K, ±2 kJ/mol):

radical	anion	electron affinity (kJ/mol)
O=C1[CH]C(S)CN1c1ccccc1	O=C1[CH-]C(S)CN1c1ccccc1	216.0
O=C1[CH]C(S)CN1S	O=C1[CH-]C(S)CN1S	216.6
O=C1CC(S)CN1[S]	O=C1CC(S)CN1[S-]	218.8
O=C1[CH]C(S)CN1Cl	O=C1[CH-]C(S)CN1Cl	231.1
O=C1[CH]C([N+](=O)[O-])CN1	O=C1[CH-]C([N+](=O)[O-])CN1	235.7
O=C1CC([S])CN1S	O=C1CC([S-])CN1S	262.9
O=C1CC([S])CN1c1ccccc1	O=C1CC([S-])CN1c1ccccc1	263.3
O=C1[CH]C(S)CN1[N+](=O)[O-]	O=C1[CH-]C(S)CN1[N+](=O)[O-]	269.6
O=C1CC([S])CN1Cl	O=C1CC([S-])CN1Cl	272.1
O=C1[CH]C([N+](=O)[O-])CN1Br	O=C1[CH-]C([N+](=O)[O-])CN1Br	280.8
O=C1CC([S])CN1[N+](=O)[O-]	O=C1CC([S-])CN1[N+](=O)[O-]	294.1
O=C1CC([N+](=O)[O-])C[N]1	O=C1CC([N+](=O)[O-])C[N-]1	314.9